Geometry, computed (isolated molecules, Å, at the energy minimum)

30
C13H11N3O3
H 0.7448 -3.7770 -2.6798
N 1.0497 2.4824 3.0268
C 2.0810 -1.6005 1.1704
H -2.5531 2.3814 -0.2145
H 2.9812 -2.2393 1.1675
H -1.3916 -2.5252 -2.7494
O -2.2043 -0.8209 -1.1110
H -2.3809 1.6900 -1.8477
H -2.2162 0.0963 0.7635
C -0.5834 1.8228 -0.7640
C 1.1046 -1.8900 0.1030
N -0.7495 2.1162 1.6376
C 0.0604 2.0655 0.5772
C 0.5156 -3.0575 -1.9073
C -0.9983 -1.4266 -0.9600
C 1.4294 2.2185 0.6937
H -0.3104 -0.5060 0.8834
O 0.1083 1.8411 -1.7582
C -2.0732 1.6019 -0.8077
C -2.5551 0.2605 -0.2571
N -0.2468 2.3294 2.8446
C 1.4223 -2.8222 -0.8741
H 2.9281 2.5388 2.2176
C 1.8811 2.4210 1.9799
O 1.9483 -0.7225 1.9957
H 2.3654 -3.3508 -0.8320
H 2.0740 2.1673 -0.1705
H -3.6418 0.2647 -0.2522
C -0.6794 -2.3638 -1.9530
C -0.1100 -1.1954 0.0779

Structure: O=Cc1cccc(OCCC(=O)c2ccnnn2)c1

19
C10H7NO
C -2.1244 0.6879 0.0940
H 3.5454 -1.4159 0.4835
C 2.3387 -0.3798 -0.9824
N 1.1961 0.1604 -1.3373
C 0.1723 0.1257 -0.4372
O -2.3138 1.8511 -2.4641
H 1.6887 -1.4981 2.1499
H -2.8243 0.0933 2.0462
H 3.1346 -0.3376 -1.7158
H -0.3965 1.3245 -2.7945
C 2.5750 -0.9945 0.2679
H -3.0585 1.1395 -0.2099
C 1.5568 -1.0380 1.1794
C -0.7931 -0.4706 1.7318
C -1.0759 0.7081 -0.7973
C -1.2657 1.3421 -2.1274
H -0.6759 -0.9273 2.7058
C 0.3074 -0.4683 0.8436
C -1.9869 0.0975 1.3637

Structure: O=Cc1cccc2cccnc12

37
C14H14F2N4O3
H 2.7769 2.0316 -0.0462
C -0.9092 -2.7909 -0.3680
H 1.6547 4.1336 0.0388
H -1.1712 4.3567 -0.2652
C -1.1103 -3.6341 1.9027
H 3.5576 0.3016 -1.4311
C -0.0195 -2.8987 2.2995
H -1.1633 2.3638 1.5329
N 0.8368 -1.2033 -0.8733
H -1.6674 0.1906 -0.1728
O -1.9438 2.2152 -0.3675
C 1.7897 -1.3019 1.6876
C 0.9662 2.3130 -0.8640
C 0.6535 -2.0829 1.3661
C -0.8409 2.5227 0.5060
H -2.4033 -4.1552 0.2418
N -0.4343 3.8726 0.2250
C 1.8535 -0.5028 -0.4368
F -3.1481 0.8795 0.9592
H -0.8729 -2.0946 -2.4539
C 2.4879 0.4957 -1.3689
C -2.4384 0.9589 -0.1963
H 0.3330 -2.9332 3.3222
H 2.0511 0.3799 -2.3585
F -3.2867 0.7259 -1.2032
O 0.2417 1.7068 0.2526
C -1.5483 -3.5779 0.5668
H 0.7541 4.3894 -1.4617
C 0.2130 -2.0159 0.0276
O -2.3303 -3.4526 -2.1442
N 2.3894 -0.5303 0.8197
N 2.3085 1.8760 -0.9307
H 2.1968 -1.3335 2.6932
C 0.8053 3.7923 -0.5550
H -1.6345 -4.2579 2.6118
H 0.4553 2.0286 -1.7862
C -1.4028 -2.7687 -1.7701

Structure: O=Cc1cccc2cnc(CN[C@@H]3CN[C@@H](OC(F)F)O3)nc12

18
C9H6N2O
C 0.7744 0.8248 -2.4651
H -1.4435 -2.0896 -1.7000
C -0.7962 -1.0724 0.1377
H 1.0847 1.6722 2.1671
N 1.4628 1.8237 -1.8487
C -0.0291 -0.0919 -0.5467
N 0.0500 -0.1123 -1.9073
C -0.1856 -0.0496 2.2562
C 0.5593 0.9066 1.6114
C -1.5288 -2.1285 -0.6078
H -1.4518 -1.7940 2.0116
H -0.2561 -0.0505 3.3340
C -0.8617 -1.0368 1.5132
O -2.1836 -2.9827 -0.0506
C 0.6456 0.8962 0.2020
H 1.9293 2.6284 -0.0223
H 0.8417 0.8136 -3.5447
C 1.3888 1.8428 -0.5400

Structure: O=Cc1cccc2cncnc12

35
C16H14N2O2S
N -0.0069 1.0183 0.2919
C -0.6373 0.1841 2.4849
H 0.9602 0.7404 -2.2769
H 0.5842 3.7555 -2.6246
H 1.4876 0.1939 2.2669
C 0.6974 -1.7582 1.7432
C -2.0170 2.8745 -2.3069
H -0.8858 -4.7657 1.7811
H -0.6944 -2.6824 3.0834
H -3.0592 2.6421 -2.5135
N -2.5621 2.0240 -0.1324
H -1.9475 3.9510 -2.1345
H -3.0120 1.2876 1.7508
H 1.7206 1.9910 -1.3236
H 2.6017 -0.0559 0.6996
C 0.5530 2.7248 -2.9822
O 2.7895 -0.9039 -1.1019
C 0.8035 1.7362 -1.8579
C -2.2463 1.3964 0.9962
C 0.7128 -0.4974 2.5824
C 1.2898 -3.0926 -0.1920
H 1.3075 2.6163 -3.7583
O -1.4468 0.1389 3.3866
C -0.9681 0.8904 1.2072
S -1.0491 2.4369 -3.7587
C 0.4698 -4.1195 0.2424
C 2.3279 -0.8720 0.0189
C -1.6060 2.1443 -1.0582
H 1.8579 -3.1771 -1.1077
H 0.3857 -5.0297 -0.3337
H 0.8593 -0.7508 3.6304
C -0.1299 -2.8008 2.1673
C 1.4122 -1.9126 0.5480
C -0.2428 -3.9709 1.4301
C -0.3095 1.6431 -0.8483

Structure: O=Cc1ccccc1CC(=O)c1cnc2c(n1)CCSC2

24
C12H9NOS
H 1.4341 -2.7976 0.7885
H 2.3196 0.6301 -0.8485
C -0.4486 2.1591 -2.1013
H -0.4416 0.7621 0.9643
O -3.0017 -1.2042 -1.9032
H -2.3367 1.1680 -2.4163
C 0.9928 -1.4945 2.9767
N 0.8921 -1.5676 -0.6949
C 1.0103 -1.8241 0.5499
H -0.7826 3.1195 -2.4657
H -1.3957 -2.2848 -1.3548
H 1.5549 2.8255 -1.6900
C -1.8281 -1.3076 -1.6169
C -1.3144 1.0801 -2.0760
C -0.0616 0.2125 1.8093
H 1.5236 -2.4046 3.2045
C 1.3036 0.7643 -1.1927
C 0.4239 -0.3208 -1.1433
S 0.4757 -0.4580 4.2202
C -0.8877 -0.1671 -1.6103
C -0.2253 0.6286 3.0963
C 0.6522 -1.0274 1.7271
C 0.8672 1.9917 -1.6648
H -0.7260 1.5168 3.4421

Structure: O=Cc1ccccc1/N=C\c1ccsc1